## Computed deprotonation enthalpies (gas phase, 298.15 K, ±0.5 kcal/mol)

### CC(=O)C[SiH2]NC(C)=O

ion formed: atom, deprotonation enthalpy (kcal/mol)
CC(=O)[CH-][SiH2]NC(C)=O: C, 345.1
CC(=O)C[SiH2][N-]C(C)=O: N, 345.7

### CC(=O)NC[SiH2]CCO

CC(=O)[N-]C[SiH2]CCO: N, 343.2
CC(=O)NC[SiH2]CC[O-]: O, 346.9

### CC(=O)NC[SiH2]S

CC(=O)NC[SiH2][S-]: S, 323.3
[CH2-]C(=O)NC[SiH2]S: C, 370.0

### CC(=O)N[SiH2]Cc1ccccc1

CC(=O)[N-][SiH2]Cc1ccccc1: N, 350.8

### CC(=O)[SiH2]COC(F)(F)F

[CH2-]C(=O)[SiH2]COC(F)(F)F: C, 347.8

### CC(=O)[SiH2]CS

CC(=O)[SiH2]C[S-]: S, 340.9
[CH2-]C(=O)[SiH2]CS: C, 350.7

### CC(C)(C)[SiH2]CB(O)O

CC(C)(C)[SiH2]CB([O-])O: O, 356.0

### CC(C)[SiH2]CC#N

CC(C)[SiH2][CH-]C#N: C, 355.0

### CCC[SiH2]CC(C)=O

CCC[SiH2][CH-]C(C)=O: C, 353.9